Reaction enthalpies from bond strengths, computed (gas phase, 298.15 K, bond dissociation enthalpies in kJ/mol, ±2 kJ/mol)

CC(C)(C)c1nc(S(C)(=O)=O)cs1 + hydrogen peroxide, OO -> CS(=O)(=O)c1csc(O)n1 + tert-butanol, CC(C)(C)O; broken C-C in CC(C)(C)c1nc(S(C)(=O)=O)cs1 434, O-O in hydrogen peroxide, OO 210; formed C-O in CS(=O)(=O)c1csc(O)n1 467, C-O in tert-butanol, CC(C)(C)O 402; ΔH 644 - 869 = -225 kJ/mol

CC(C)c1csc(C(N)=O)n1 + bromine, BrBr -> NC(=O)c1nc(Br)cs1 + CC(C)Br; broken C-C in CC(C)c1csc(C(N)=O)n1 441, Br-Br in bromine, BrBr 192; formed C-Br in NC(=O)c1nc(Br)cs1 344, C-Br in CC(C)Br 298; ΔH 633 - 642 = -9 kJ/mol

CC(C)c1csc(C=O)n1 + methane, C -> Cc1nc(C(C)C)cs1 + formaldehyde, C=O; broken C-C in CC(C)c1csc(C=O)n1 407, C-H in methane, C 438; formed C-C in Cc1nc(C(C)C)cs1 435, C-H in formaldehyde, C=O 368; ΔH 845 - 803 = 42 kJ/mol

CC(C)c1csc(F)n1 + hydrogen bromide, Br -> bromomethane, CBr + CCc1csc(F)n1; broken C-C in CC(C)c1csc(F)n1 321, Br-H in hydrogen bromide, Br 365; formed C-Br in bromomethane, CBr 294, C-H in CCc1csc(F)n1 365; ΔH 686 - 659 = 27 kJ/mol

CC(C)c1csc(N(C)C)n1 + bromine, BrBr -> bromomethane, CBr + CC(Br)c1csc(N(C)C)n1; broken C-C in CC(C)c1csc(N(C)C)n1 322, Br-Br in bromine, BrBr 192; formed C-Br in bromomethane, CBr 294, C-Br in CC(Br)c1csc(N(C)C)n1 245; ΔH 514 - 539 = -25 kJ/mol

CC(C)c1csc(O)n1 + water, O -> methanol, CO + CCc1csc(O)n1; broken C-C in CC(C)c1csc(O)n1 320, O-H in water, O 496; formed C-O in methanol, CO 384, C-H in CCc1csc(O)n1 363; ΔH 816 - 747 = 69 kJ/mol